## Computed conformers (gas phase, atoms numbered as in the SMILES, hydrogens last, ±0.4 kJ/mol)

### CC(C)c1nocc1[C@@H](CS(N)(=O)=O)c1ccc(C#N)cc1

conformer,shape,energy above the lowest (kJ/mol)
1,C1-C2-C4-N5 105°; C7-C8-C9-C10 -5°; C8-C9-C10-S11 -174°; C9-C10-S11-N12 -80°; C10-S11-N12-H34 105°,0.00
2,C1-C2-C4-N5 -41°; C7-C8-C9-C10 108°; C8-C9-C10-S11 -58°; C9-C10-S11-N12 81°; C10-S11-N12-H34 -103°,2.68
3,C1-C2-C4-N5 38°; C7-C8-C9-C10 -20°; C8-C9-C10-S11 -75°; C9-C10-S11-N12 83°; C10-S11-N12-H34 -106°,5.79
4,C1-C2-C4-N5 -106°; C7-C8-C9-C10 -54°; C8-C9-C10-S11 -62°; C9-C10-S11-N12 82°; C10-S11-N12-H34 130°,6.23
5,C1-C2-C4-N5 135°; C7-C8-C9-C10 -12°; C8-C9-C10-S11 -172°; C9-C10-S11-N12 164°; C10-S11-N12-H34 123°,7.22

### COc1ccccc1Oc1cnc(S(C)(=O)=O)nc1

conformer,shape,energy above the lowest (kJ/mol)
1,C1-O2-C3-C4 1°; C7-C8-O9-C10 -118°; C8-O9-C10-C11 13°; N12-C13-S14-C15 175°,0.00
2,C1-O2-C3-C4 -2°; C7-C8-O9-C10 117°; C8-O9-C10-C11 168°; N12-C13-S14-C15 -7°,0.20
3,C1-O2-C3-C4 0°; C7-C8-O9-C10 -116°; C8-O9-C10-C11 14°; N12-C13-S14-C15 6°,0.71

### CS[C@@H]1CSCC[C@@]1(/N=C\c1ccccc1)C(F)F

conformer,shape,energy above the lowest (kJ/mol)
1,C1-S2-C3-C4 -89°; C7-C8-N9-C10 20°; N9-C10-C11-C12 62°; C7-C8-C17-F18 63°; S2 on C3 equatorial; N9 on C8 axial; C17 on C8 equatorial,0.00
2,C1-S2-C3-C4 45°; C7-C8-N9-C10 22°; N9-C10-C11-C12 61°; C7-C8-C17-F18 60°; S2 on C3 equatorial; N9 on C8 axial; C17 on C8 equatorial,4.22
3,C1-S2-C3-C4 -98°; C7-C8-N9-C10 86°; N9-C10-C11-C12 -84°; C7-C8-C17-F18 82°; S2 on C3 equatorial; N9 on C8 axial; C17 on C8 equatorial,11.24
4,C1-S2-C3-C4 65°; C7-C8-N9-C10 61°; N9-C10-C11-C12 84°; C7-C8-C17-F18 -161°; S2 on C3 equatorial; N9 on C8 axial; C17 on C8 equatorial,17.06

### CS[C@@H]1CSCC[C@]1(/N=C/c1ccccc1)C(F)F

conformer,shape,energy above the lowest (kJ/mol)
1,C1-S2-C3-C4 -135°; C7-C8-N9-C10 -116°; N9-C10-C11-C12 -4°; C7-C8-C17-F18 49°; S2 on C3 equatorial; N9 on C8 equatorial; C17 on C8 axial,0.00
2,C1-S2-C3-C4 -73°; C7-C8-N9-C10 61°; N9-C10-C11-C12 0°; C7-C8-C17-F18 49°; S2 on C3 equatorial; N9 on C8 equatorial; C17 on C8 axial,3.48
3,C1-S2-C3-C4 -84°; C7-C8-N9-C10 -118°; N9-C10-C11-C12 -2°; C7-C8-C17-F18 51°; S2 on C3 equatorial; N9 on C8 equatorial; C17 on C8 axial,5.17
4,C1-S2-C3-C4 38°; C7-C8-N9-C10 64°; N9-C10-C11-C12 -178°; C7-C8-C17-F18 48°; S2 on C3 equatorial; N9 on C8 equatorial; C17 on C8 axial,6.70
5,C1-S2-C3-C4 -79°; C7-C8-N9-C10 104°; N9-C10-C11-C12 179°; C7-C8-C17-F18 -64°; S2 on C3 equatorial; N9 on C8 equatorial; C17 on C8 axial,8.69